# Calculated reaction enthalpies from bond strengths (gas phase, 298.15 K, bond dissociation enthalpies in kcal/mol, from a machine-learned potential, ±0.5 kcal/mol)

C=CC(=O)OCC#N + OO -> N#CCOC(=O)C=CO + O; broken C-H in C=CC(=O)OCC#N 112.6, O-O in OO 50.1; formed C-O in N#CCOC(=O)C=CO 119.6, H-O in O 118.6; ΔH 162.7 - 238.2 = -75.5 kcal/mol

CC#CC1CC1 + C -> CC#CC1CC1C + [H][H]; broken C-H in CC#CC1CC1 108.9, C-H in C 104.7; formed C-C in CC#CC1CC1C 99.1, H-H in [H][H] 104.1; ΔH 213.6 - 203.2 = 10.4 kcal/mol